Calculated geometry (gas phase, Å, at the energy minimum)

37
C14H14F3NO5
H -0.71 2.43 -3.34
H 0.49 1.63 4.28
H -1.31 -2.30 -2.49
C 0.28 0.90 0.04
O 0.23 0.95 2.40
C 0.83 -2.32 -0.80
H 1.62 -1.95 -0.15
H -0.18 -1.48 1.58
C 0.91 -0.45 4.30
C -1.58 -2.08 -1.47
C -0.60 -0.11 -3.55
O 0.30 -1.40 3.89
C -0.94 -1.60 0.82
O 1.92 -0.18 1.42
C 0.95 0.89 3.62
H -1.33 -2.61 0.96
C -0.43 0.62 -2.23
H -0.23 3.93 -1.42
O 1.83 2.94 1.39
F -1.87 -0.44 -3.81
C -0.18 2.86 -1.33
F 0.15 -1.21 -3.64
H 2.00 1.18 3.46
C 0.90 0.45 1.34
C -0.44 -1.47 -0.63
H 1.17 -2.31 -1.83
F -0.22 0.68 -4.56
H -1.86 -3.03 -1.01
C -0.47 2.01 -2.38
N 0.75 3.20 0.87
H -1.75 -0.90 1.03
C 0.25 2.27 -0.16
H 0.60 -3.35 -0.51
H -2.46 -1.44 -1.47
C -0.18 0.01 -0.97
O 0.07 4.19 1.10
H 1.49 -0.49 5.23
SMILES: CC(C)(C)c1c(C(F)(F)F)ccc([N+](=O)[O-])c1C(=O)OCC=O